Electron affinities of radicals, computed (gas phase, 298.15 K, machine-learned potential, ±0.5 kcal/mol):

| radical | anion | electron affinity (kcal/mol) |
| --- | --- | --- |
| O=C(O)[CH]NC(=O)CS | O=C(O)[CH-]NC(=O)CS | 45.0 |
| O=C(O)CNC(=O)[CH]S | O=C(O)CNC(=O)[CH-]S | 58.6 |
| O=C(O)CNC(=O)C[S] | O=C(O)CNC(=O)C[S-] | 72.5 |
| O=C(O)C[N]C(=O)CS | O=C(O)C[N-]C(=O)CS | 89.8 |
| [O]C(=O)CNC(=O)CS | O=C([O-])CNC(=O)CS | 95.8 |